Calculated forces (±0.009 eV/Å), one bond to hydrogen stretched or pressed. Atoms in the order of the SMILES, hydrogens last

molecule                         bond    relaxed length (Å)  length (Å)  force on H, away from its neighbour (eV/Å)  energy above the relaxed shape (eV)
COC(=O)[C@H](O)/C=C\C(=O)C(C)=O  C1–H16  1.09                1.42        -4.56                                       1.01